Computed conformers (isolated molecules, atoms numbered as in the SMILES, hydrogens last, ±0.4 kJ/mol):

Cc1ncc(/N=C\[C@H]2C[C@H]2N(C)C)[nH]1

conformer	shape	energy above the lowest (kJ/mol)
1	C4-C5-N6-C7 22°; N6-C7-C8-C9 178°; C9-C10-N11-C12 -84°	0.0
2	C4-C5-N6-C7 -27°; N6-C7-C8-C9 123°; C9-C10-N11-C12 -81°	2.6

Cc1ncc(/N=C\[C@H]2C[C@@H]2N(C)C)[nH]1

conformer	shape	energy above the lowest (kJ/mol)
1	C4-C5-N6-C7 -28°; N6-C7-C8-C9 127°; C9-C10-N11-C12 -153°	0.0
2	C4-C5-N6-C7 21°; N6-C7-C8-C9 161°; C9-C10-N11-C12 -156°	0.0
3	C4-C5-N6-C7 -26°; N6-C7-C8-C9 123°; C9-C10-N11-C12 -153°	0.0
4	C4-C5-N6-C7 -24°; N6-C7-C8-C9 125°; C9-C10-N11-C12 -153°	0.1

Cc1ncc(/N=N/[C@H]2C[C@@H](C(F)F)[C@]3(CO)NCNC[C@@H]23)s1

conformer	shape	energy above the lowest (kJ/mol)
1	C4-C5-N6-N7 -180°; N6-N7-C8-C9 134°; C9-C10-C11-F12 -171°; C10-C14-C15-O16 -80°; C14-C15-O16-H34 -30°; C10 on C14 equatorial; C15 on C14 axial; C8 on C21 equatorial; hydrogen bond O16-H···N17 2.06 Å	0.0
2	C4-C5-N6-N7 180°; N6-N7-C8-C9 123°; C9-C10-C11-F12 179°; C10-C14-C15-O16 41°; C14-C15-O16-H34 65°; hydrogen bond O16-H···N7 1.95 Å	14.4
3	C4-C5-N6-N7 -1°; N6-N7-C8-C9 129°; C9-C10-C11-F12 -172°; C10-C14-C15-O16 -79°; C14-C15-O16-H34 -31°; C10 on C14 equatorial; C15 on C14 axial; C8 on C21 equatorial; hydrogen bond O16-H···N17 2.06 Å	16.9
4	C4-C5-N6-N7 -8°; N6-N7-C8-C9 125°; C9-C10-C11-F12 -171°; C10-C14-C15-O16 -79°; C14-C15-O16-H34 -31°; C10 on C14 equatorial; C15 on C14 axial; C8 on C21 equatorial; hydrogen bond O16-H···N17 2.06 Å	17.0
5	C4-C5-N6-N7 178°; N6-N7-C8-C9 127°; C9-C10-C11-F12 -69°; C10-C14-C15-O16 169°; C14-C15-O16-H34 16°; hydrogen bond O16-H···N19 1.86 Å	19.8

Cc1ncc(/N=N/[C@H]2C[C@@H](C(F)F)[C@@]3(CO)NCNC[C@H]23)s1

conformer	shape	energy above the lowest (kJ/mol)
1	C4-C5-N6-N7 -179°; N6-N7-C8-C9 -76°; C9-C10-C11-F12 69°; C10-C14-C15-O16 73°; C14-C15-O16-H34 36°; C10 on C14 equatorial; C15 on C14 axial; C8 on C21 equatorial; hydrogen bond O16-H···N17 2.10 Å	0.0
2	C4-C5-N6-N7 -179°; N6-N7-C8-C9 129°; C9-C10-C11-F12 -171°; C10-C14-C15-O16 -169°; C14-C15-O16-H34 -16°; hydrogen bond O16-H···N19 1.84 Å	10.0
3	C4-C5-N6-N7 -4°; N6-N7-C8-C9 123°; C9-C10-C11-F12 50°; C10-C14-C15-O16 75°; C14-C15-O16-H34 -177°; C10 on C14 equatorial; C15 on C14 axial; C8 on C21 equatorial	11.4
4	C4-C5-N6-N7 3°; N6-N7-C8-C9 127°; C9-C10-C11-F12 50°; C10-C14-C15-O16 75°; C14-C15-O16-H34 -177°; C10 on C14 equatorial; C15 on C14 axial; C8 on C21 equatorial	11.5
5	C4-C5-N6-N7 -180°; N6-N7-C8-C9 127°; C9-C10-C11-F12 62°; C10-C14-C15-O16 72°; C14-C15-O16-H34 49°; hydrogen bond O16-H···N17 2.18 Å	13.8

Cc1ncc(/N=N/c2[nH]nnc2[Si](C)(C)CN)n1CCO

conformer	shape	energy above the lowest (kJ/mol)
1	C4-C5-N6-N7 0°; N6-N7-C8-N9 0°; N11-C12-Si13-C14 -90°; C12-Si13-C16-N17 -62°; Si13-C16-N17-H35 -62°	0.0
2	C4-C5-N6-N7 2°; N6-N7-C8-N9 171°; N11-C12-Si13-C14 15°; C12-Si13-C16-N17 -68°; Si13-C16-N17-H35 171°	1.4
3	C4-C5-N6-N7 -3°; N6-N7-C8-N9 -1°; N11-C12-Si13-C14 0°; C12-Si13-C16-N17 58°; Si13-C16-N17-H35 -55°	3.2
4	C4-C5-N6-N7 -11°; N6-N7-C8-N9 155°; N11-C12-Si13-C14 25°; C12-Si13-C16-N17 -66°; Si13-C16-N17-H35 176°	4.0
5	C4-C5-N6-N7 4°; N6-N7-C8-N9 5°; N11-C12-Si13-C14 20°; C12-Si13-C16-N17 -55°; Si13-C16-N17-H35 -57°	8.3

Cc1ncc(NC(=O)Nc2cccnn2)[nH]1

conformer	shape	energy above the lowest (kJ/mol)
1	C4-C5-N6-C7 -179°; C5-N6-C7-O8 0°; N6-C7-N9-C10 0°; C7-N9-C10-C11 180°; hydrogen bond N6-H···N15 1.88 Å; hydrogen bond N16-H···O8 2.05 Å	0.0
2	C4-C5-N6-C7 -179°; C5-N6-C7-O8 0°; N6-C7-N9-C10 -180°; C7-N9-C10-C11 0°; hydrogen bond N16-H···O8 2.05 Å	15.1
3	C4-C5-N6-C7 0°; C5-N6-C7-O8 0°; N6-C7-N9-C10 0°; C7-N9-C10-C11 -180°; hydrogen bond N6-H···N15 1.85 Å	19.6
4	C4-C5-N6-C7 179°; C5-N6-C7-O8 2°; N6-C7-N9-C10 6°; C7-N9-C10-C11 38°; hydrogen bond N16-H···O8 2.05 Å	30.8